Bond dissociation enthalpies of Cc1cccc(CO)n1 (computed, isolated molecules, 298.15 K, some bonds left out, ±2 kJ/mol)

| bond | radicals formed | bond dissociation enthalpy (kJ/mol) |
| --- | --- | --- |
| C-H | Cc1cccc([CH]O)n1 + [H] | 333.6 |
| C-O | [CH2]c1cccc(C)n1 + [OH] | 355.4 |
| C-H | [CH2]c1cccc(CO)n1 + [H] | 379.7 |
| C-C | [CH3] + OCc1ccc[c]n1 | 423.6 |
| O-H | Cc1cccc(C[O])n1 + [H] | 446.7 |
| C-H | Cc1c[c]cc(CO)n1 + [H] | 469.1 |
| C-H | Cc1[c]ccc(CO)n1 + [H] | 475.3 |
| C-H | Cc1cc[c]c(CO)n1 + [H] | 475.4 |